Enthalpies of homolysis (calculated, gas phase, 298.15 K, some bonds left out, ±0.6 kcal/mol)

CP(C)CN=Cc1ccc([N+](=O)[O-])cc1

{"bond": "C-P", "radicals_formed": "methyl radical ([CH3]) + C[P]CN=Cc1ccc([N+](=O)[O-])cc1", "enthalpy_of_homolysis_kcal_per_mol": 75.7}
{"bond": "C-P", "radicals_formed": "C[P]C + [CH2]N=Cc1ccc([N+](=O)[O-])cc1", "enthalpy_of_homolysis_kcal_per_mol": 56.8}
{"bond": "C-N", "radicals_formed": "[CH2]P(C)C + [N]=Cc1ccc([N+](=O)[O-])cc1", "enthalpy_of_homolysis_kcal_per_mol": 73.6}
{"bond": "C-C", "radicals_formed": "[CH]=NCP(C)C + O=[N+]([O-])c1cc[c]cc1", "enthalpy_of_homolysis_kcal_per_mol": 108.3}
{"bond": "C-H", "radicals_formed": "[CH2]P(C)CN=Cc1ccc([N+](=O)[O-])cc1 + hydrogen atom ([H])", "enthalpy_of_homolysis_kcal_per_mol": 97.9}
{"bond": "C-H", "radicals_formed": "CP(C)[CH]N=Cc1ccc([N+](=O)[O-])cc1 + hydrogen atom ([H])", "enthalpy_of_homolysis_kcal_per_mol": 80.8}
{"bond": "C-H", "radicals_formed": "CP(C)CN=[C]c1ccc([N+](=O)[O-])cc1 + hydrogen atom ([H])", "enthalpy_of_homolysis_kcal_per_mol": 98.5}
{"bond": "C-H", "radicals_formed": "CP(C)CN=Cc1[c]cc([N+](=O)[O-])cc1 + hydrogen atom ([H])", "enthalpy_of_homolysis_kcal_per_mol": 113.8}
{"bond": "C-H", "radicals_formed": "CP(C)CN=Cc1c[c]c([N+](=O)[O-])cc1 + hydrogen atom ([H])", "enthalpy_of_homolysis_kcal_per_mol": 115.7}

N#Cc1ccc(C(O)(O)CCO)cc1

{"bond": "C-C", "radicals_formed": "[C]#N + OCCC(O)(O)c1cc[c]cc1", "enthalpy_of_homolysis_kcal_per_mol": 134.3}
{"bond": "C-C", "radicals_formed": "N#Cc1cc[c]cc1 + OCC[C](O)O", "enthalpy_of_homolysis_kcal_per_mol": 100.8}
{"bond": "C-O", "radicals_formed": "N#Cc1ccc([C](O)CCO)cc1 + hydroxyl radical ([OH])", "enthalpy_of_homolysis_kcal_per_mol": 86.5}
{"bond": "C-C", "radicals_formed": "N#Cc1ccc([C](O)O)cc1 + [CH2]CO", "enthalpy_of_homolysis_kcal_per_mol": 79.7}
{"bond": "C-C", "radicals_formed": "[CH2]C(O)(O)c1ccc(C#N)cc1 + [CH2]O", "enthalpy_of_homolysis_kcal_per_mol": 91.1}
{"bond": "C-O", "radicals_formed": "[CH2]CC(O)(O)c1ccc(C#N)cc1 + hydroxyl radical ([OH])", "enthalpy_of_homolysis_kcal_per_mol": 96.5}
{"bond": "C-H", "radicals_formed": "N#Cc1[c]cc(C(O)(O)CCO)cc1 + hydrogen atom ([H])", "enthalpy_of_homolysis_kcal_per_mol": 114.3}
{"bond": "C-H", "radicals_formed": "N#Cc1c[c]c(C(O)(O)CCO)cc1 + hydrogen atom ([H])", "enthalpy_of_homolysis_kcal_per_mol": 113.8}
{"bond": "O-H", "radicals_formed": "N#Cc1ccc(C([O])(O)CCO)cc1 + hydrogen atom ([H])", "enthalpy_of_homolysis_kcal_per_mol": 109.2}
{"bond": "C-H", "radicals_formed": "N#Cc1ccc(C(O)(O)[CH]CO)cc1 + hydrogen atom ([H])", "enthalpy_of_homolysis_kcal_per_mol": 102.2}
{"bond": "C-H", "radicals_formed": "N#Cc1ccc(C(O)(O)C[CH]O)cc1 + hydrogen atom ([H])", "enthalpy_of_homolysis_kcal_per_mol": 95.9}
{"bond": "O-H", "radicals_formed": "N#Cc1ccc(C(O)(O)CC[O])cc1 + hydrogen atom ([H])", "enthalpy_of_homolysis_kcal_per_mol": 105.9}

Clc1ccc(C=C=Cc2ccccc2)cc1

{"bond": "C-Cl", "radicals_formed": "chlorine atom ([Cl]) + C(=Cc1cc[c]cc1)=Cc1ccccc1", "enthalpy_of_homolysis_kcal_per_mol": 97.2}
{"bond": "C-C", "radicals_formed": "Clc1cc[c]cc1 + [CH]=C=Cc1ccccc1", "enthalpy_of_homolysis_kcal_per_mol": 90.6}
{"bond": "C-C", "radicals_formed": "[CH]=C=Cc1ccc(Cl)cc1 + phenyl radical ([c]1ccccc1)", "enthalpy_of_homolysis_kcal_per_mol": 89.7}
{"bond": "C-H", "radicals_formed": "Clc1[c]cc(C=C=Cc2ccccc2)cc1 + hydrogen atom ([H])", "enthalpy_of_homolysis_kcal_per_mol": 114.3}
{"bond": "C-H", "radicals_formed": "Clc1c[c]c(C=C=Cc2ccccc2)cc1 + hydrogen atom ([H])", "enthalpy_of_homolysis_kcal_per_mol": 113.2}
{"bond": "C-H", "radicals_formed": "Clc1ccc([C]=C=Cc2ccccc2)cc1 + hydrogen atom ([H])", "enthalpy_of_homolysis_kcal_per_mol": 81.1}
{"bond": "C-H", "radicals_formed": "Clc1ccc(C=C=[C]c2ccccc2)cc1 + hydrogen atom ([H])", "enthalpy_of_homolysis_kcal_per_mol": 80.8}
{"bond": "C-H", "radicals_formed": "Clc1ccc(C=C=Cc2[c]cccc2)cc1 + hydrogen atom ([H])", "enthalpy_of_homolysis_kcal_per_mol": 113.0}
{"bond": "C-H", "radicals_formed": "Clc1ccc(C=C=Cc2c[c]ccc2)cc1 + hydrogen atom ([H])", "enthalpy_of_homolysis_kcal_per_mol": 112.6}
{"bond": "C-H", "radicals_formed": "Clc1ccc(C=C=Cc2cc[c]cc2)cc1 + hydrogen atom ([H])", "enthalpy_of_homolysis_kcal_per_mol": 113.0}

ON=CC(F)F

{"bond": "N-O", "radicals_formed": "hydroxyl radical ([OH]) + [N]=CC(F)F", "enthalpy_of_homolysis_kcal_per_mol": 63.9}
{"bond": "C-C", "radicals_formed": "[CH]=NO + F[CH]F", "enthalpy_of_homolysis_kcal_per_mol": 98.3}
{"bond": "C-F", "radicals_formed": "ON=C[CH]F + fluorine atom ([F])", "enthalpy_of_homolysis_kcal_per_mol": 105.4}
{"bond": "O-H", "radicals_formed": "[O]N=CC(F)F + hydrogen atom ([H])", "enthalpy_of_homolysis_kcal_per_mol": 85.2}
{"bond": "C-H", "radicals_formed": "ON=[C]C(F)F + hydrogen atom ([H])", "enthalpy_of_homolysis_kcal_per_mol": 107.8}
{"bond": "C-H", "radicals_formed": "ON=C[C](F)F + hydrogen atom ([H])", "enthalpy_of_homolysis_kcal_per_mol": 91.8}

CSc1nc(C)co1

{"bond": "C-S", "radicals_formed": "methyl radical ([CH3]) + Cc1coc([S])n1", "enthalpy_of_homolysis_kcal_per_mol": 67.8}
{"bond": "C-S", "radicals_formed": "C[S] + Cc1co[c]n1", "enthalpy_of_homolysis_kcal_per_mol": 93.7}
{"bond": "C-C", "radicals_formed": "CSc1n[c]co1 + methyl radical ([CH3])", "enthalpy_of_homolysis_kcal_per_mol": 111.7}
{"bond": "C-H", "radicals_formed": "[CH2]Sc1nc(C)co1 + hydrogen atom ([H])", "enthalpy_of_homolysis_kcal_per_mol": 95.9}
{"bond": "C-H", "radicals_formed": "[CH2]c1coc(SC)n1 + hydrogen atom ([H])", "enthalpy_of_homolysis_kcal_per_mol": 90.6}
{"bond": "C-H", "radicals_formed": "CSc1nc(C)[c]o1 + hydrogen atom ([H])", "enthalpy_of_homolysis_kcal_per_mol": 121.6}

COC(=O)c1cccc(C=CCN(C)C)c1

{"bond": "C-O", "radicals_formed": "methyl radical ([CH3]) + CN(C)CC=Cc1cccc(C([O])=O)c1", "enthalpy_of_homolysis_kcal_per_mol": 87.4}
{"bond": "C-O", "radicals_formed": "methoxy radical (C[O]) + CN(C)CC=Cc1cccc([C]=O)c1", "enthalpy_of_homolysis_kcal_per_mol": 100.5}
{"bond": "C-C", "radicals_formed": "CO[C]=O + CN(C)CC=Cc1c[c]ccc1", "enthalpy_of_homolysis_kcal_per_mol": 107.7}
{"bond": "C-C", "radicals_formed": "COC(=O)c1c[c]ccc1 + [CH]=CCN(C)C", "enthalpy_of_homolysis_kcal_per_mol": 117.3}
{"bond": "C-C", "radicals_formed": "[CH]=Cc1cccc(C(=O)OC)c1 + [CH2]N(C)C", "enthalpy_of_homolysis_kcal_per_mol": 93.2}
{"bond": "C-N", "radicals_formed": "[CH2]C=Cc1cccc(C(=O)OC)c1 + C[N]C", "enthalpy_of_homolysis_kcal_per_mol": 61.0}
{"bond": "C-N", "radicals_formed": "C[N]CC=Cc1cccc(C(=O)OC)c1 + methyl radical ([CH3])", "enthalpy_of_homolysis_kcal_per_mol": 79.2}
{"bond": "C-H", "radicals_formed": "[CH2]OC(=O)c1cccc(C=CCN(C)C)c1 + hydrogen atom ([H])", "enthalpy_of_homolysis_kcal_per_mol": 99.1}
{"bond": "C-H", "radicals_formed": "COC(=O)c1[c]ccc(C=CCN(C)C)c1 + hydrogen atom ([H])", "enthalpy_of_homolysis_kcal_per_mol": 114.0}
{"bond": "C-H", "radicals_formed": "COC(=O)c1c[c]cc(C=CCN(C)C)c1 + hydrogen atom ([H])", "enthalpy_of_homolysis_kcal_per_mol": 112.8}
{"bond": "C-H", "radicals_formed": "COC(=O)c1cc[c]c(C=CCN(C)C)c1 + hydrogen atom ([H])", "enthalpy_of_homolysis_kcal_per_mol": 112.2}
{"bond": "C-H", "radicals_formed": "COC(=O)c1cccc([C]=CCN(C)C)c1 + hydrogen atom ([H])", "enthalpy_of_homolysis_kcal_per_mol": 104.5}
{"bond": "C-H", "radicals_formed": "COC(=O)c1cccc(C=[C]CN(C)C)c1 + hydrogen atom ([H])", "enthalpy_of_homolysis_kcal_per_mol": 109.1}
{"bond": "C-H", "radicals_formed": "COC(=O)c1cccc(C=C[CH]N(C)C)c1 + hydrogen atom ([H])", "enthalpy_of_homolysis_kcal_per_mol": 73.8}
{"bond": "C-H", "radicals_formed": "[CH2]N(C)CC=Cc1cccc(C(=O)OC)c1 + hydrogen atom ([H])", "enthalpy_of_homolysis_kcal_per_mol": 92.9}
{"bond": "C-H", "radicals_formed": "COC(=O)c1[c]c(C=CCN(C)C)ccc1 + hydrogen atom ([H])", "enthalpy_of_homolysis_kcal_per_mol": 113.1}

CCc1ccc(OCNO)cc1

{"bond": "C-C", "radicals_formed": "methyl radical ([CH3]) + [CH2]c1ccc(OCNO)cc1", "enthalpy_of_homolysis_kcal_per_mol": 77.0}
{"bond": "C-C", "radicals_formed": "ethyl radical ([CH2]C) + ONCOc1cc[c]cc1", "enthalpy_of_homolysis_kcal_per_mol": 102.8}
{"bond": "C-O", "radicals_formed": "CCc1cc[c]cc1 + [O]CNO", "enthalpy_of_homolysis_kcal_per_mol": 100.6}
{"bond": "C-O", "radicals_formed": "CCc1ccc([O])cc1 + [CH2]NO", "enthalpy_of_homolysis_kcal_per_mol": 63.0}
{"bond": "C-N", "radicals_formed": "[CH2]Oc1ccc(CC)cc1 + [NH]O", "enthalpy_of_homolysis_kcal_per_mol": 70.3}
{"bond": "N-O", "radicals_formed": "CCc1ccc(OC[NH])cc1 + hydroxyl radical ([OH])", "enthalpy_of_homolysis_kcal_per_mol": 62.6}
{"bond": "C-H", "radicals_formed": "[CH2]Cc1ccc(OCNO)cc1 + hydrogen atom ([H])", "enthalpy_of_homolysis_kcal_per_mol": 102.2}
{"bond": "C-H", "radicals_formed": "C[CH]c1ccc(OCNO)cc1 + hydrogen atom ([H])", "enthalpy_of_homolysis_kcal_per_mol": 87.2}
{"bond": "C-H", "radicals_formed": "CCc1[c]cc(OCNO)cc1 + hydrogen atom ([H])", "enthalpy_of_homolysis_kcal_per_mol": 112.4}
{"bond": "C-H", "radicals_formed": "CCc1c[c]c(OCNO)cc1 + hydrogen atom ([H])", "enthalpy_of_homolysis_kcal_per_mol": 112.5}
{"bond": "C-H", "radicals_formed": "CCc1ccc(O[CH]NO)cc1 + hydrogen atom ([H])", "enthalpy_of_homolysis_kcal_per_mol": 95.3}
{"bond": "N-H", "radicals_formed": "CCc1ccc(OC[N]O)cc1 + hydrogen atom ([H])", "enthalpy_of_homolysis_kcal_per_mol": 83.7}
{"bond": "O-H", "radicals_formed": "CCc1ccc(OCN[O])cc1 + hydrogen atom ([H])", "enthalpy_of_homolysis_kcal_per_mol": 76.5}

CN(C)C(=O)CC(=O)O

{"bond": "C-N", "radicals_formed": "methyl radical ([CH3]) + C[N]C(=O)CC(=O)O", "enthalpy_of_homolysis_kcal_per_mol": 90.1}
{"bond": "C-N", "radicals_formed": "C[N]C + O=[C]CC(=O)O", "enthalpy_of_homolysis_kcal_per_mol": 94.3}
{"bond": "C-C", "radicals_formed": "CN(C)[C]=O + [CH2]C(=O)O", "enthalpy_of_homolysis_kcal_per_mol": 82.0}
{"bond": "C-C", "radicals_formed": "[CH2]C(=O)N(C)C + O=[C]O", "enthalpy_of_homolysis_kcal_per_mol": 90.5}
{"bond": "C-O", "radicals_formed": "CN(C)C(=O)C[C]=O + hydroxyl radical ([OH])", "enthalpy_of_homolysis_kcal_per_mol": 111.3}
{"bond": "C-H", "radicals_formed": "[CH2]N(C)C(=O)CC(=O)O + hydrogen atom ([H])", "enthalpy_of_homolysis_kcal_per_mol": 93.0}
{"bond": "C-H", "radicals_formed": "CN(C)C(=O)[CH]C(=O)O + hydrogen atom ([H])", "enthalpy_of_homolysis_kcal_per_mol": 93.1}
{"bond": "O-H", "radicals_formed": "CN(C)C(=O)CC([O])=O + hydrogen atom ([H])", "enthalpy_of_homolysis_kcal_per_mol": 112.2}